**Enthalpies of isomers of C9H12N2O3, calculated (gas phase, 298.15 K, machine-learned potential, ±0.03 eV)**

| isomer | ΔH relative to the lowest isomer listed (eV) |
| --- | --- |
| COc1ccc([N+](=O)[O-])c(N(C)C)c1 | 4.807 |
| CN(C)c1cccc(OC[N+](=O)[O-])c1 | 4.643 |
| NCCOCc1ccc([N+](=O)[O-])cc1 | 4.348 |
| CC(=O)NCOC(=N)Cc1ccco1 | 1.419 |
| NC(=O)[C@](N)(O)COc1ccccc1 | 0.702 |
| NC(=O)CC(O)(O)c1ccc(N)cc1 | 0.000 |